Conformers, computed (gas phase, atoms numbered as in the SMILES, hydrogens last, from a machine-learned potential, ±0.004 eV):

**C=CCNC(=O)NCC(C)C**

conformer: shape | ΔE (eV)
- 1: C1-C2-C3-N4 -120°; C2-C3-N4-C5 -79°; C3-N4-C5-O6 -13°; N4-C5-N7-C8 172°; C5-N7-C8-C9 85° | 0.000
- 2: C1-C2-C3-N4 -129°; C2-C3-N4-C5 81°; C3-N4-C5-O6 160°; N4-C5-N7-C8 -170°; C5-N7-C8-C9 97° | 0.007
- 3: C1-C2-C3-N4 4°; C2-C3-N4-C5 87°; C3-N4-C5-O6 158°; N4-C5-N7-C8 -172°; C5-N7-C8-C9 -85° | 0.009
- 4: C1-C2-C3-N4 120°; C2-C3-N4-C5 164°; C3-N4-C5-O6 -12°; N4-C5-N7-C8 172°; C5-N7-C8-C9 85° | 0.018
- 5: C1-C2-C3-N4 -8°; C2-C3-N4-C5 151°; C3-N4-C5-O6 -12°; N4-C5-N7-C8 172°; C5-N7-C8-C9 84° | 0.038

**COc1ccc(COC(=O)/C=C/SC)cc1**

- 1: C1-O2-C3-C4 179°; C5-C6-C7-O8 82°; C6-C7-O8-C9 85°; C7-O8-C9-O10 2°; O8-C9-C11-C12 -179° | 0.000
- 2: C1-O2-C3-C4 -180°; C5-C6-C7-O8 -82°; C6-C7-O8-C9 -86°; C7-O8-C9-O10 -2°; O8-C9-C11-C12 179° | 0.001
- 3: C1-O2-C3-C4 179°; C5-C6-C7-O8 78°; C6-C7-O8-C9 83°; C7-O8-C9-O10 3°; O8-C9-C11-C12 179° | 0.001
- 4: C1-O2-C3-C4 0°; C5-C6-C7-O8 85°; C6-C7-O8-C9 86°; C7-O8-C9-O10 2°; O8-C9-C11-C12 -180° | 0.004
- 5: C1-O2-C3-C4 -1°; C5-C6-C7-O8 87°; C6-C7-O8-C9 -180°; C7-O8-C9-O10 -1°; O8-C9-C11-C12 -180° | 0.031

**NN(c1onnc1OC(F)(F)F)C(F)F**

- 1: H16-N1-N2-C3 100°; N1-N2-C3-O4 -178°; N6-C7-O8-C9 89°; C7-O8-C9-F10 57°; N1-N2-C13-F14 56° | 0.000
- 2: H16-N1-N2-C3 139°; N1-N2-C3-O4 166°; N6-C7-O8-C9 91°; C7-O8-C9-F10 175°; N1-N2-C13-F14 59° | 0.001
- 3: H16-N1-N2-C3 102°; N1-N2-C3-O4 48°; N6-C7-O8-C9 -78°; C7-O8-C9-F10 -56°; N1-N2-C13-F14 -60° | 0.076
- 4: H16-N1-N2-C3 -42°; N1-N2-C3-O4 160°; N6-C7-O8-C9 89°; C7-O8-C9-F10 63°; N1-N2-C13-F14 155° | 0.084

**COc1ccc([C@H]2CC[C@@H]([Si](C)(C)C)CC2)cc1**

- 1: C1-O2-C3-C4 180°; C5-C6-C7-C8 -61°; C9-C10-Si11-C12 67°; C6 on C7 equatorial; Si11 on C10 axial | 0.000
- 2: C1-O2-C3-C4 0°; C5-C6-C7-C8 -63°; C9-C10-Si11-C12 172°; C6 on C7 equatorial; Si11 on C10 axial | 0.004
- 3: C1-O2-C3-C4 179°; C5-C6-C7-C8 -68°; C9-C10-Si11-C12 -66° | 0.164
- 4: C1-O2-C3-C4 180°; C5-C6-C7-C8 108°; C9-C10-Si11-C12 55° | 0.171

**COc1ccc([C@H]2CC[C@H]([Si](C)(C)C)CC2)cc1**

- 1: C1-O2-C3-C4 1°; C5-C6-C7-C8 120°; C9-C10-Si11-C12 -60°; C6 on C7 equatorial; Si11 on C10 equatorial | 0.000
- 2: C1-O2-C3-C4 179°; C5-C6-C7-C8 117°; C9-C10-Si11-C12 58°; C6 on C7 equatorial; Si11 on C10 equatorial | 0.005
- 3: C1-O2-C3-C4 1°; C5-C6-C7-C8 122°; C9-C10-Si11-C12 -177° | 0.299

**O=C(O)c1[nH]c(/N=C\c2cncnn2)cc1O**

- 1: O1-C2-O3-H18 0°; O1-C2-C4-N5 180°; N5-C6-N7-C8 -59°; N7-C8-C9-C10 -23°; C15-C16-O17-H24 178°; hydrogen bond O17-H···O1 1.99 Å | 0.000
- 2: O1-C2-O3-H18 0°; O1-C2-C4-N5 179°; N5-C6-N7-C8 -53°; N7-C8-C9-C10 -29°; C15-C16-O17-H24 179°; hydrogen bond O17-H···O1 2.00 Å | 0.001
- 3: O1-C2-O3-H18 0°; O1-C2-C4-N5 -1°; N5-C6-N7-C8 145°; N7-C8-C9-C10 -39°; C15-C16-O17-H24 -180° | 0.005
- 4: O1-C2-O3-H18 0°; O1-C2-C4-N5 179°; N5-C6-N7-C8 162°; N7-C8-C9-C10 123°; C15-C16-O17-H24 180°; hydrogen bond O17-H···O1 2.00 Å | 0.052
- 5: O1-C2-O3-H18 0°; O1-C2-C4-N5 0°; N5-C6-N7-C8 -163°; N7-C8-C9-C10 -122°; C15-C16-O17-H24 -180° | 0.110